# Computed acidities of NC1=CC1CCl (gas phase, 298.15 K, machine-learned potential, ±1.8 kJ/mol)

ion formed: atom; deprotonation enthalpy (kJ/mol)
[NH-]C1=CC1CCl: N; 1499